# Enthalpies of isomers of C6H10O2S2 (computed, isolated molecules, 298.15 K, ±0.2 kcal/mol)

isomer: enthalpy above the lowest of these (kcal/mol)
- C=C[C@H](O/C=C/S)[S@](C)=O: 2.6
- C=C[C@H](O/C=C/S)[S@@](C)=O: 2.2
- C=C[C@H](O/C=C\S)[S@](C)=O: 0.2
- C=C[C@H](O/C=C\S)[S@@](C)=O: 0.0